Calculated effects of one substituent (isolated molecules, 298.15 K, ±2 kJ/mol)

Bond dissociation enthalpy:

substituent: molecule; product; bond dissociation enthalpy (kJ/mol)
vinyl: C=CCNC(=O)NCC(C)C; C=CCNC([NH])=O + [CH2]C(C)C; 381
hydroxymethyl: CC(C)CNC(=O)NCCO; [CH2]C(C)C + [NH]C(=O)NCCO; 382
ethynyl: C#CCNC(=O)NCC(C)C; C#CCNC([NH])=O + [CH2]C(C)C; 384
methylthio: CSCNC(=O)NCC(C)C; CSCNC([NH])=O + [CH2]C(C)C; 385
carboxy: CC(C)CNC(=O)NCC(=O)O; [CH2]C(C)C + [NH]C(=O)NCC(=O)O; 385
methoxy: COCNC(=O)NCC(C)C; COCNC([NH])=O + [CH2]C(C)C; 387
acetamido: CC(=O)NCNC(=O)NCC(C)C; CC(=O)NCNC([NH])=O + [CH2]C(C)C; 388
acetoxy: CC(=O)OCNC(=O)NCC(C)C; CC(=O)OCNC([NH])=O + [CH2]C(C)C; 389

Hydrolysis of the C(=O)-O bond with O:

substituent: molecule; product; reaction enthalpy (kJ/mol)
acetyl: CC(=O)CNC(=O)OCBr; CC(=O)CNC(=O)O + OCBr; -4
methyl: CCNC(=O)OCBr; CCNC(=O)O + OCBr; -3
nitro: O=C(NC[N+](=O)[O-])OCBr; O=C(O)NC[N+](=O)[O-] + OCBr; 2
cyano: N#CCNC(=O)OCBr; N#CCNC(=O)O + OCBr; 2
fluoro: O=C(NCF)OCBr; O=C(O)NCF + OCBr; 2
mercapto: O=C(NCS)OCBr; O=C(O)NCS + OCBr; 3
amino: NCNC(=O)OCBr; NCNC(=O)O + OCBr; 4
methylsulfonyl: CS(=O)(=O)CNC(=O)OCBr; CS(=O)(=O)CNC(=O)O + OCBr; 5

Proton affinity:

substituent: molecule; product; proton affinity (kJ/mol)
bromo: O=[N+]([O-])N1CCOC(Br)C1; O=[N+]([O-])N1CC[OH+]C(Br)C1; 746
ethynyl: C#CC1CN([N+](=O)[O-])CCO1; C#CC1CN([N+](=O)[O-])CC[OH+]1; 769
mercapto: O=[N+]([O-])N1CCOC(S)C1; O=[N+]([O-])N1CC[OH+]C(S)C1; 772
methyl: CC1CN([N+](=O)[O-])CCO1; CC1CN([N+](=O)[O-])CC[OH+]1; 782
ethyl: CCC1CN([N+](=O)[O-])CCO1; CCC1CN([N+](=O)[O-])CC[OH+]1; 789
tert-butyl: CC(C)(C)C1CN([N+](=O)[O-])CCO1; CC(C)(C)C1CN([N+](=O)[O-])CC[OH+]1; 797
methoxycarbonyl: COC(=O)C1CN([N+](=O)[O-])CCO1; COC(=O)C1CN([N+](=O)[O-])CC[OH+]1; 797
benzyl: O=[N+]([O-])N1CCOC(Cc2ccccc2)C1; O=[N+]([O-])N1CC[OH+]C(Cc2ccccc2)C1; 814